Calculated acidities of C#Cc1coc(N)n1 (gas phase, 298.15 K, machine-learned potential, ±1.9 kJ/mol)

ion formed,atom,deprotonation enthalpy (kJ/mol)
C#Cc1coc([NH-])n1,N,1470
[C-]#Cc1coc(N)n1,C,1557